**Electron affinities of radicals (computed, gas phase, 298.15 K, from a machine-learned potential, ±1.9 kJ/mol)**

radical: anion, electron affinity (kJ/mol)
C#CC1CCC([S])C1: C#CC1CCC([S-])C1, 224
[C]#CC1CCC(S)C1: [C-]#CC1CCC(S)C1, 311